**Tautomers (computed, gas phase, 298.15 K, ±1.4 kJ/mol)**

| tautomer A | tautomer B | ΔH (A to B) (kJ/mol) | ΔG (A to B) (kJ/mol) | B at equilibrium (%) |
| --- | --- | --- | --- | --- |
| N#Cc1ccc(CCC(=O)O)cc1 | N#Cc1ccc(CC=C(O)O)cc1 | 106.8 | 104.6 | <1 |
| NC(=O)CCCCO | N=C(O)CCCCO | 60.9 | 59.0 | <1 |
| NC(=O)CCCCO | NC(O)=CCCCO | 91.8 | 93.5 | <1 |
| NC(=O)CCCCl | NC(O)=CCCCl | 97.7 | 99.7 | <1 |
| NC(=O)CCCCl | N=C(O)CCCCl | 50.6 | 53.0 | <1 |
| NC(=O)CCCl | NC(O)=CCCl | 86.8 | 87.9 | <1 |
| NC(=O)CCCl | N=C(O)CCCl | 49.8 | 51.2 | <1 |
| NC(=O)CCF | N=C(O)CCF | 50.9 | 51.8 | <1 |
| NC(=O)CCF | NC(O)=CCF | 90.1 | 91.3 | <1 |
| NC(=O)CCO | NC(O)=CCO | 94.1 | 96.7 | <1 |
| NC(=O)CCO | N=C(O)CCO | 57.3 | 59.6 | <1 |
| NC(=O)CCON=O | N=C(O)CCON=O | 48.7 | 49.7 | <1 |
| NC(=O)CCON=O | NC(O)=CCON=O | 84.9 | 89.0 | <1 |
| NC(=O)CCP(=O)(O)O | NC(O)=CCP(=O)(O)O | 88.7 | 87.3 | <1 |
| NC(=O)CCP(=O)(O)O | N=C(O)CCP(=O)(O)O | 57.2 | 59.4 | <1 |